Calculated vibrations (isolated molecules, harmonic)

Cc1cncn1C(F)F, C5H6F2N2

Frequencies (harmonic, cm-1): 49, 119, 157, 184, 246, 361, 394, 464, 597, 655, 665, 690, 814, 838, 854, 927, 1016, 1073, 1112, 1125, 1133, 1236, 1255, 1298, 1328, 1377, 1424, 1446, 1465, 1491, 1505, 1538, 1625, 3052, 3120, 3136, 3145, 3249, 3259
Zero-point energy: 3.064 eV
Entropy at 298.15 K (vibrations below 60 cm^-1 counted as 60): 372.4 J/(mol K)
Rotational constants (GHz): 2.780, 1.417, 1.132

O=C(Cc1cc[nH]c1)[C@]12CCN[C@H]1C[C@H]1CCCC[C@H]12, C17H24N2O

Frequencies (harmonic, cm-1): 24, 34, 37, 74, 108, 116, 147, 178, 205, 211, 216, 256, 298, 313, 329, 346, 384, 394, 445, 455, 485, 487, 521, 585, 611, 631, 641, 644, 658, 701, 711, 740, 773, 791, 799, 822, 842, 856, 858, 862, 892, 904, 916, 932, 941, 957, 975, 978, 991, 1014, 1029, 1046, 1065, 1066, 1077, 1079, 1085, 1105, 1107, 1130, 1132, 1158, 1161, 1174, 1179, 1201, 1224, 1239, 1253, 1258, 1264, 1276, 1288, 1294, 1302, 1312, 1331, 1336, 1342, 1354, 1355, 1361, 1374, 1380, 1385, 1390, 1403, 1416, 1430, 1439, 1477, 1487, 1489, 1491, 1494, 1496, 1504, 1517, 1524, 1535, 1605, 1743, 2987, 3014, 3018, 3022, 3030, 3033, 3036, 3039, 3042, 3047, 3071, 3072, 3078, 3080, 3085, 3089, 3093, 3111, 3157, 3241, 3270, 3273, 3528, 3695
Zero-point energy: 10.623 eV
Entropy at 298.15 K (vibrations below 60 cm^-1 counted as 60): 550.4 J/(mol K)
Rotational constants (GHz): 0.630, 0.234, 0.212